**Calculated geometry of C/C=C\C(C)(C)C, C7H14 (gas phase, Å, at the energy minimum)**

Rotational constants (GHz): 3.937, 1.749, 1.667

21
C7H14
H -0.52 0.01 -3.25
C 0.23 0.14 0.67
C -1.38 0.40 -1.34
H 0.14 -1.91 -0.09
H 2.39 0.16 0.56
H 0.32 1.88 1.97
C 1.55 0.50 -0.04
H -1.57 1.40 0.45
C 0.13 -1.37 0.86
H 1.62 0.05 -1.02
H 1.63 1.58 -0.16
H -0.79 -1.63 1.38
H -2.27 0.91 -1.67
H 0.97 -1.73 1.46
C 0.24 0.79 2.05
C -0.96 0.68 -0.10
C -0.78 -0.53 -2.34
H -1.50 -1.30 -2.63
H -0.67 0.56 2.60
H 1.09 0.43 2.64
H 0.12 -1.03 -1.99